Tautomeric equilibria (calculated, gas phase, 298.15 K, machine-learned potential, ±0.016 eV)

tautomer A      tautomer B      ΔH (A to B) (eV)  ΔG (A to B) (eV)
C=C(O)NCC(=N)N  CC(=O)NCC(=N)N  -1.094            -1.124
CC(O)=NCC(=N)N  CC(=O)NCC(=N)N  -0.496            -0.538